# Isomers (calculated, gas phase, 298.15 K)

## C10H13NO3S (±0.7 kcal/mol)

{"isomer": "CS(=O)(=O)CC(=O)Cc1ccc(N)cc1", "relative_enthalpy_kcal_per_mol": 0.0}
{"isomer": "CO/C(COC(C)=O)=N/Cc1cccs1", "relative_enthalpy_kcal_per_mol": 10.7}
{"isomer": "O=S(=O)(Nc1ccccc1)[C@H]1CCOC1", "relative_enthalpy_kcal_per_mol": 10.8}
{"isomer": "C=C(c1ccccc1COC)S(N)(=O)=O", "relative_enthalpy_kcal_per_mol": 23.0}
{"isomer": "C=CCNS(=O)(=O)c1cccc(CO)c1", "relative_enthalpy_kcal_per_mol": 23.9}

## C13H18F2N4O2S (±0.3 kcal/mol)

{"isomer": "C=C[C@@H]1CC[C@@H](N(C(F)F)S(=O)(=O)c2cnc(C)nn2)CC1", "relative_enthalpy_kcal_per_mol": 0.0}
{"isomer": "C=C[C@@H]1CC[C@H](N(C(F)F)S(=O)(=O)c2cnc(C)nn2)CC1", "relative_enthalpy_kcal_per_mol": 0.4}

## C7H10O2Si (±0.2 kcal/mol)

{"isomer": "CC#C/C(O)=C/C(=O)C[SiH3]", "relative_enthalpy_kcal_per_mol": 0.0}
{"isomer": "CC#C/C(O)=C\\C(=O)C[SiH3]", "relative_enthalpy_kcal_per_mol": 9.8}

## C15H19F2N3S (±0.3 kcal/mol)

{"isomer": "FC(F)N1C[C@H]2[C@H](/C=C/c3ncc[nH]3)CC[C@]23CCS[C@H]13", "relative_enthalpy_kcal_per_mol": 0.0}
{"isomer": "FC(F)N1C[C@H]2[C@H](/C=C\\c3ncc[nH]3)CC[C@@]23CCS[C@@H]13", "relative_enthalpy_kcal_per_mol": 12.3}
{"isomer": "FC(F)N1C[C@H]2[C@H](/C=C\\c3ncc[nH]3)CC[C@]23CCS[C@@H]13", "relative_enthalpy_kcal_per_mol": 13.9}
{"isomer": "FC(F)N1C[C@H]2[C@H](/C=C\\c3ncc[nH]3)CC[C@@]23CCS[C@H]13", "relative_enthalpy_kcal_per_mol": 50.5}